**Acidities, calculated (gas phase, 298.15 K, from a machine-learned potential, ±0.5 kcal/mol)**

**CC(C)(C)c1cc(CN)ccn1**

ion formed,atom,deprotonation enthalpy (kcal/mol)
CC(C)(C)c1cc(C[NH-])ccn1,N,385.5

**CCOC1(C(N)=O)CCCCCN1**

ion formed,atom,deprotonation enthalpy (kcal/mol)
CCOC1(C([NH-])=O)CCCCCN1,N,354.6
CCOC1(C(N)=O)CCCCC[N-]1,N,366.9

**CNc1ncnc(S)n1**

ion formed,atom,deprotonation enthalpy (kcal/mol)
CNc1ncnc([S-])n1,S,335.8
C[N-]c1ncnc(S)n1,N,348.6

**OB(O)c1nccc(Cl)n1**

ion formed,atom,deprotonation enthalpy (kcal/mol)
[O-]B(O)c1nccc(Cl)n1,O,354.7

**C#CC1CCNCN1**

ion formed,atom,deprotonation enthalpy (kcal/mol)
[C-]#CC1CCNCN1,C,373.6
C#CC1CCNC[N-]1,N,379.8
C#CC1CC[N-]CN1,N,381.7

**CC(=O)NC1CC(=O)N(OC(C)=O)C1**

ion formed,atom,deprotonation enthalpy (kcal/mol)
CC(=O)[N-]C1CC(=O)N(OC(C)=O)C1,N,345.3
[CH2-]C(=O)ON1CC(NC(C)=O)CC1=O,C,348.5
CC(=O)NC1[CH-]C(=O)N(OC(C)=O)C1,C,349.3
[CH2-]C(=O)NC1CC(=O)N(OC(C)=O)C1,C,367.8

**Nc1nc2ccc(C(F)(F)F)cc2[nH]1**

ion formed,atom,deprotonation enthalpy (kcal/mol)
Nc1nc2ccc(C(F)(F)F)cc2[n-]1,N,331.1
[NH-]c1nc2ccc(C(F)(F)F)cc2[nH]1,N,340.8

**ON=C(F)c1cn[nH]c1**

ion formed,atom,deprotonation enthalpy (kcal/mol)
ON=C(F)c1cn[n-]c1,N,340.3
[O-]N=C(F)c1cn[nH]c1,O,351.9

**CC(=O)c1cccc(O)n1**

ion formed,atom,deprotonation enthalpy (kcal/mol)
CC(=O)c1cccc([O-])n1,O,340.3
[CH2-]C(=O)c1cccc(O)n1,C,360.6